Geometry, calculated (gas phase, Å, at the energy minimum):

28
C10H16O2
H 0.51 0.11 -1.97
C -1.23 1.90 0.91
H -1.01 -3.44 -0.94
H 0.58 3.16 1.20
H 2.80 0.38 -0.14
C 0.01 -0.00 0.16
C 0.92 -1.24 0.22
H -1.92 2.29 0.17
H -1.22 -1.53 -2.62
O 1.93 -1.00 1.17
C 0.25 2.33 0.57
C 0.92 1.01 0.86
C -0.32 -2.60 -1.01
H -2.04 -1.32 -1.10
H 2.98 0.71 1.60
O 0.24 -2.44 0.31
C -1.06 -1.36 -1.56
H 1.46 -1.25 -0.75
C -1.27 0.33 0.93
H 0.68 0.83 1.92
H -1.23 -0.05 1.95
C -0.36 0.01 -1.33
H -2.18 -0.05 0.48
C 2.30 0.36 0.83
H -1.53 2.30 1.87
H -1.06 0.81 -1.59
H 0.50 -2.87 -1.68
H 0.35 2.63 -0.47

Structure: C1CO[C@@H]2OC[C@H]3CCC[C@@]32C1